**Conformers (computed, gas phase, atoms numbered as in the SMILES, hydrogens last, machine-learned potential, ±0.4 kJ/mol)**

**C[C@](C(=O)O)(c1ccn[nH]1)[C@H]1SCC[C@H]2NCCC[C@H]21**

conformer: shape | ΔE (kJ/mol)
- 1: C1-C2-C3-O4 -125°; C2-C3-O5-H24 -180°; C1-C2-C6-C7 -55°; C1-C2-C11-S12 59°; C2 on C11 equatorial; N16 on C15 equatorial; C19 on C20 axial; C14 on C15 axial; C11 on C20 equatorial; hydrogen bond N10-H···O4 2.00 Å | 0.00
- 2: C1-C2-C3-O4 161°; C2-C3-O5-H24 -177°; C1-C2-C6-C7 164°; C1-C2-C11-S12 -46°; C2 on C11 equatorial; N16 on C15 equatorial; C19 on C20 axial; C14 on C15 axial; C11 on C20 equatorial | 5.08
- 3: C1-C2-C3-O4 -11°; C2-C3-O5-H24 178°; C1-C2-C6-C7 170°; C1-C2-C11-S12 -49°; C2 on C11 equatorial; N16 on C15 equatorial; C19 on C20 axial; C14 on C15 axial; C11 on C20 equatorial | 6.47
- 4: C1-C2-C3-O4 -174°; C2-C3-O5-H24 -178°; C1-C2-C6-C7 -17°; C1-C2-C11-S12 -172°; C2 on C11 equatorial; N16 on C15 equatorial; C19 on C20 axial; C14 on C15 axial; C11 on C20 equatorial; hydrogen bond N10-H···O4 2.28 Å | 6.94
- 5: C1-C2-C3-O4 48°; C2-C3-O5-H24 -179°; C1-C2-C6-C7 -51°; C1-C2-C11-S12 59°; C2 on C11 equatorial; N16 on C15 equatorial; C19 on C20 axial; C14 on C15 axial; C11 on C20 equatorial | 12.18

**C[C@](C(=O)O)(c1ccn[nH]1)[C@H]1SCC[C@@H]2NCCC[C@H]12**

- 1: C1-C2-C3-O4 176°; C2-C3-O5-H24 -180°; C1-C2-C6-C7 -21°; C1-C2-C11-S12 -67°; hydrogen bond N10-H···O4 2.21 Å | 0.00
- 2: C1-C2-C3-O4 -176°; C2-C3-O5-H24 178°; C1-C2-C6-C7 -20°; C1-C2-C11-S12 -62°; hydrogen bond N10-H···O4 2.16 Å | 2.00
- 3: C1-C2-C3-O4 -9°; C2-C3-O5-H24 180°; C1-C2-C6-C7 -18°; C1-C2-C11-S12 -68° | 4.05
- 4: C1-C2-C3-O4 -3°; C2-C3-O5-H24 -179°; C1-C2-C6-C7 -16°; C1-C2-C11-S12 -63° | 6.19
- 5: C1-C2-C3-O4 -140°; C2-C3-O5-H24 177°; C1-C2-C6-C7 -40°; C1-C2-C11-S12 54°; hydrogen bond N10-H···O4 2.05 Å | 7.88

**NCc1cnc(Cc2ccccc2)cn1**

- 1: H16-N1-C2-C3 -54°; N1-C2-C3-C4 -128°; N5-C6-C7-C8 -89°; C6-C7-C8-C9 67° | 0.00
- 2: H16-N1-C2-C3 -62°; N1-C2-C3-C4 125°; N5-C6-C7-C8 101°; C6-C7-C8-C9 -62° | 0.29
- 3: H16-N1-C2-C3 54°; N1-C2-C3-C4 125°; N5-C6-C7-C8 -141°; C6-C7-C8-C9 -111° | 1.08
- 4: H16-N1-C2-C3 74°; N1-C2-C3-C4 17°; N5-C6-C7-C8 88°; C6-C7-C8-C9 -64° | 2.33

**CN(NCO)c1nnsn1**

- 1: C1-N2-N3-C4 -106°; N2-N3-C4-O5 -62°; N3-C4-O5-H17 65°; C1-N2-C6-N7 31°; hydrogen bond N3-H···N10 2.18 Å | 0.00
- 2: C1-N2-N3-C4 -93°; N2-N3-C4-O5 76°; N3-C4-O5-H17 55°; C1-N2-C6-N7 -12° | 2.42
- 3: C1-N2-N3-C4 -127°; N2-N3-C4-O5 178°; N3-C4-O5-H17 -57°; C1-N2-C6-N7 25° | 3.94
- 4: C1-N2-N3-C4 127°; N2-N3-C4-O5 -73°; N3-C4-O5-H17 74°; C1-N2-C6-N7 -27° | 4.71
- 5: C1-N2-N3-C4 -125°; N2-N3-C4-O5 176°; N3-C4-O5-H17 -57°; C1-N2-C6-N7 -163° | 4.90

**C=C[C@H](OC(=O)CC(C)(C)C)[S@](C)=O**

- 1: C1-C2-C3-O4 -160°; C2-C3-O4-C5 151°; C3-O4-C5-O6 -2°; O4-C5-C7-C8 -102°; C5-C7-C8-C9 57° | 0.00
- 2: C1-C2-C3-O4 -4°; C2-C3-O4-C5 144°; C3-O4-C5-O6 0°; O4-C5-C7-C8 -179°; C5-C7-C8-C9 -180° | 1.09
- 3: C1-C2-C3-O4 -127°; C2-C3-O4-C5 131°; C3-O4-C5-O6 4°; O4-C5-C7-C8 94°; C5-C7-C8-C9 -178° | 2.59
- 4: C1-C2-C3-O4 -131°; C2-C3-O4-C5 124°; C3-O4-C5-O6 -5°; O4-C5-C7-C8 98°; C5-C7-C8-C9 -56° | 4.96

**C=C[C@H](OC(=O)CC(C)(C)C)[S@@](C)=O**

- 1: C1-C2-C3-O4 -2°; C2-C3-O4-C5 129°; C3-O4-C5-O6 -5°; O4-C5-C7-C8 -97°; C5-C7-C8-C9 65° | 0.00
- 2: C1-C2-C3-O4 -127°; C2-C3-O4-C5 161°; C3-O4-C5-O6 -3°; O4-C5-C7-C8 -98°; C5-C7-C8-C9 58° | 2.31
- 3: C1-C2-C3-O4 -129°; C2-C3-O4-C5 163°; C3-O4-C5-O6 -4°; O4-C5-C7-C8 -85°; C5-C7-C8-C9 -55° | 2.58
- 4: C1-C2-C3-O4 -128°; C2-C3-O4-C5 158°; C3-O4-C5-O6 0°; O4-C5-C7-C8 100°; C5-C7-C8-C9 65° | 4.64
- 5: C1-C2-C3-O4 -3°; C2-C3-O4-C5 143°; C3-O4-C5-O6 -18°; O4-C5-C7-C8 171°; C5-C7-C8-C9 63° | 4.67